Calculated conformers (gas phase, atoms numbered as in the SMILES, hydrogens last, machine-learned potential, ±0.1 kcal/mol):

CC(=O)N[C@H]1CN[C@@H](SCc2snnc2NC(N)=O)S1:

conformer	shape	energy above the lowest (kcal/mol)
1	C1-C2-N4-C5 176°; C2-N4-C5-C6 146°; N7-C8-S9-C10 -67°; C8-S9-C10-C11 123°; S9-C10-C11-S12 103°; hydrogen bond N16-H···N7 1.97 Å; hydrogen bond N18-H···N14 1.99 Å	0.00
2	C1-C2-N4-C5 175°; C2-N4-C5-C6 79°; N7-C8-S9-C10 76°; C8-S9-C10-C11 98°; S9-C10-C11-S12 2°; hydrogen bond N4-H···O19 2.05 Å	1.60
3	C1-C2-N4-C5 170°; C2-N4-C5-C6 171°; N7-C8-S9-C10 152°; C8-S9-C10-C11 60°; S9-C10-C11-S12 60°	2.64
4	C1-C2-N4-C5 -171°; C2-N4-C5-C6 -65°; N7-C8-S9-C10 149°; C8-S9-C10-C11 -176°; S9-C10-C11-S12 -81°; hydrogen bond N16-H···O3 1.82 Å; hydrogen bond N18-H···N14 2.00 Å	4.16
5	C1-C2-N4-C5 171°; C2-N4-C5-C6 80°; N7-C8-S9-C10 -162°; C8-S9-C10-C11 -67°; S9-C10-C11-S12 -63°	7.27

CC(=O)N[C@H]1CN[C@@H]([N+](=O)[O-])C1:

conformer	shape	energy above the lowest (kcal/mol)
1	C1-C2-N4-C5 177°; C2-N4-C5-C6 167°; N7-C8-N9-O10 -172°	0.00
2	C1-C2-N4-C5 -175°; C2-N4-C5-C6 79°; N7-C8-N9-O10 76°; hydrogen bond N4-H···O10 2.08 Å	0.99
3	C1-C2-N4-C5 174°; C2-N4-C5-C6 136°; N7-C8-N9-O10 68°; hydrogen bond N4-H···O10 2.27 Å	1.16
4	C1-C2-N4-C5 173°; C2-N4-C5-C6 151°; N7-C8-N9-O10 -156°; hydrogen bond N4-H···O11 2.18 Å	1.25
5	C1-C2-N4-C5 179°; C2-N4-C5-C6 -64°; N7-C8-N9-O10 -10°	1.99

CC(=O)N[C@H]1CN[C@@H]1S(N)(=O)=O:

conformer	shape	energy above the lowest (kcal/mol)
1	C1-C2-N4-C5 178°; C2-N4-C5-C6 -177°; N7-C8-S9-N10 -177°; C8-S9-N10-H22 -81°; hydrogen bond N10-H···O3 2.15 Å	0.00
2	C1-C2-N4-C5 -174°; C2-N4-C5-C6 -55°; N7-C8-S9-N10 58°; C8-S9-N10-H22 127°	1.41
3	C1-C2-N4-C5 177°; C2-N4-C5-C6 170°; N7-C8-S9-N10 -178°; C8-S9-N10-H22 70°; hydrogen bond N10-H···O3 2.21 Å	2.19
4	C1-C2-N4-C5 -180°; C2-N4-C5-C6 168°; N7-C8-S9-N10 -178°; C8-S9-N10-H22 -154°; hydrogen bond N10-H···O3 2.25 Å	2.20
5	C1-C2-N4-C5 174°; C2-N4-C5-C6 61°; N7-C8-S9-N10 -53°; C8-S9-N10-H22 98°	2.64

CC(=O)N[C@H]1CN[C@H]2[C@H](F)[C@H](/C=N\O)CS[C@@]21[Si](C)(C)C:

conformer	shape	energy above the lowest (kcal/mol)
1	C1-C2-N4-C5 -179°; C2-N4-C5-C6 146°; C9-C11-C12-N13 160°; C12-N13-O14-H34 -178°; S16-C17-Si18-C19 84°; N7 on C8 equatorial; F10 on C9 equatorial; C12 on C11 axial; Si18 on C17 axial; C5 on C17 equatorial	0.00
2	C1-C2-N4-C5 -12°; C2-N4-C5-C6 146°; C9-C11-C12-N13 161°; C12-N13-O14-H34 -177°; S16-C17-Si18-C19 -39°; N7 on C8 equatorial; F10 on C9 equatorial; C12 on C11 axial; Si18 on C17 axial; C5 on C17 equatorial	1.06
3	C1-C2-N4-C5 169°; C2-N4-C5-C6 65°; C9-C11-C12-N13 155°; C12-N13-O14-H34 -178°; S16-C17-Si18-C19 -51°	1.41
4	C1-C2-N4-C5 173°; C2-N4-C5-C6 63°; C9-C11-C12-N13 78°; C12-N13-O14-H34 179°; S16-C17-Si18-C19 64°	1.59
5	C1-C2-N4-C5 178°; C2-N4-C5-C6 137°; C9-C11-C12-N13 155°; C12-N13-O14-H34 -178°; S16-C17-Si18-C19 67°	1.97

CC(=O)N[C@H]1CN[C@H]2[C@@H](F)[C@@H](/C=N\O)CS[C@]21[Si](C)(C)C:

conformer	shape	energy above the lowest (kcal/mol)
1	C1-C2-N4-C5 172°; C2-N4-C5-C6 77°; C9-C11-C12-N13 -162°; C12-N13-O14-H34 178°; S16-C17-Si18-C19 56°	0.00
2	C1-C2-N4-C5 -179°; C2-N4-C5-C6 122°; C9-C11-C12-N13 -101°; C12-N13-O14-H34 180°; S16-C17-Si18-C19 -58°; N7 on C8 axial; F10 on C9 equatorial; C12 on C11 axial; Si18 on C17 axial; C5 on C17 equatorial	0.41
3	C1-C2-N4-C5 -179°; C2-N4-C5-C6 111°; C9-C11-C12-N13 -101°; C12-N13-O14-H34 -180°; S16-C17-Si18-C19 -173°; N7 on C8 axial; F10 on C9 equatorial; C12 on C11 axial; Si18 on C17 axial; C5 on C17 equatorial	1.36
4	C1-C2-N4-C5 174°; C2-N4-C5-C6 68°; C9-C11-C12-N13 -82°; C12-N13-O14-H34 -179°; S16-C17-Si18-C19 174°; N7 on C8 equatorial; F10 on C9 axial; C12 on C11 equatorial; Si18 on C17 equatorial; C5 on C17 axial	1.52
5	C1-C2-N4-C5 176°; C2-N4-C5-C6 79°; C9-C11-C12-N13 -151°; C12-N13-O14-H34 178°; S16-C17-Si18-C19 176°	2.82

CC(=O)N[C@H]1CN[C@H]2[C@@H](F)[C@@H](/C=N\O)CS[C@@]21[Si](C)(C)C:

conformer	shape	energy above the lowest (kcal/mol)
1	C1-C2-N4-C5 -179°; C2-N4-C5-C6 154°; C9-C11-C12-N13 -154°; C12-N13-O14-H34 179°; S16-C17-Si18-C19 172°; N7 on C8 equatorial; F10 on C9 axial; C12 on C11 equatorial; Si18 on C17 axial; C5 on C17 equatorial	0.00
2	C1-C2-N4-C5 -180°; C2-N4-C5-C6 104°; C9-C11-C12-N13 -80°; C12-N13-O14-H34 -178°; S16-C17-Si18-C19 164°; N7 on C8 equatorial; F10 on C9 axial; C12 on C11 equatorial; Si18 on C17 axial; C5 on C17 equatorial	0.87
3	C1-C2-N4-C5 -8°; C2-N4-C5-C6 149°; C9-C11-C12-N13 -155°; C12-N13-O14-H34 178°; S16-C17-Si18-C19 52°; N7 on C8 equatorial; F10 on C9 axial; C12 on C11 equatorial; Si18 on C17 axial; C5 on C17 equatorial	1.13
4	C1-C2-N4-C5 174°; C2-N4-C5-C6 71°; C9-C11-C12-N13 -155°; C12-N13-O14-H34 178°; S16-C17-Si18-C19 41°; N7 on C8 equatorial; F10 on C9 axial; C12 on C11 equatorial; Si18 on C17 axial; C5 on C17 equatorial	1.27
5	C1-C2-N4-C5 178°; C2-N4-C5-C6 153°; C9-C11-C12-N13 -80°; C12-N13-O14-H34 -178°; S16-C17-Si18-C19 51°; N7 on C8 equatorial; F10 on C9 axial; C12 on C11 equatorial; Si18 on C17 axial; C5 on C17 equatorial	1.55